**Computed effects of one substituent (isolated molecules, 298.15 K, from a machine-learned potential, ±0.5 kcal/mol)**

Bond dissociation enthalpy

substituent: molecule, product, bond dissociation enthalpy (kcal/mol)
phenyl: CCC(N)C(=O)NCc1ccccc1, CCC(N)C([NH])=O + [CH2]c1ccccc1, 86.0
cyano: CCC(N)C(=O)NCC#N, CCC(N)C([NH])=O + [CH2]C#N, 87.6
formyl: CCC(N)C(=O)NCC=O, CCC(N)C([NH])=O + [CH2]C=O, 90.8
methylthio: CCC(N)C(=O)NCSC, CCC(N)C([NH])=O + [CH2]SC, 90.9
dimethylamino: CCC(N)C(=O)NCN(C)C, CCC(N)C([NH])=O + [CH2]N(C)C, 92.3
H: CCC(N)C(=O)NC, CCC(N)C([NH])=O + [CH3], 96.4
carbamoyl: CCC(N)C(=O)NCC(N)=O, CCC(N)C([NH])=O + [CH2]C(N)=O, 96.7
methyl: CCNC(=O)C(N)CC, [CH2]C + CCC(N)C([NH])=O, 97.3
ethyl: CCCNC(=O)C(N)CC, [CH2]CC + CCC(N)C([NH])=O, 98.1
carboxymethyl: CCC(N)C(=O)NCCC(=O)O, CCC(N)C([NH])=O + [CH2]CC(=O)O, 99.3
trifluoromethyl: CCC(N)C(=O)NCC(F)(F)F, CCC(N)C([NH])=O + [CH2]C(F)(F)F, 99.4
acetoxy: CCC(N)C(=O)NCOC(C)=O, CCC(N)C([NH])=O + [CH2]OC(C)=O, 100.5

Proton affinity

substituent: molecule, product, proton affinity (kcal/mol)
trifluoromethyl: O=C1OCCC1C(F)(F)F, [OH+]=C1OCCC1C(F)(F)F, 192.2
difluoromethyl: O=C1OCCC1C(F)F, [OH+]=C1OCCC1C(F)F, 195.1
4-pyridyl: O=C1OCCC1c1ccncc1, [OH+]=C1OCCC1c1ccncc1, 198.9
formyl: O=CC1CCOC1=O, O=CC1CCOC1=[OH+], 199.0
methoxy: COC1CCOC1=O, COC1CCOC1=[OH+], 201.0
carboxy: O=C(O)C1CCOC1=O, O=C(O)C1CCOC1=[OH+], 201.5
methyl: CC1CCOC1=O, CC1CCOC1=[OH+], 202.1
4-fluorophenyl: O=C1OCCC1c1ccc(F)cc1, [OH+]=C1OCCC1c1ccc(F)cc1, 202.7
cyclobutyl: O=C1OCCC1C1CCC1, [OH+]=C1OCCC1C1CCC1, 204.7
propargyl: C#CCC1CCOC1=O, C#CCC1CCOC1=[OH+], 204.8
cyclopropyl: O=C1OCCC1C1CC1, [OH+]=C1OCCC1C1CC1, 205.0
trimethylsilyl: C[Si](C)(C)C1CCOC1=O, C[Si](C)(C)C1CCOC1=[OH+], 210.3